Calculated isomers (gas phase, 298.15 K)

C9H8BrNO2 (±0.01 eV)

isomer	relative enthalpy (eV)
O=[N+]([O-])C/C=C\c1cccc(Br)c1	0.057
O=[N+]([O-])C/C=C/c1cccc(Br)c1	0.000

C5H8F3NO (±0.02 eV)

isomer	relative enthalpy (eV)
NC[C@@H]1C[C@H]1OC(F)(F)F	1.940
N[C@@H](CC(F)(F)F)[C@H]1CO1	1.974
CN(CC(F)F)C(=O)CF	1.376
C[C@@H](CC(F)(F)F)C(N)=O	0.000
N=C(CCF)OCC(F)F	1.679
NC(=O)CCCC(F)(F)F	0.005
OCC/N=C/CC(F)(F)F	1.485
C=CN(C)COC(F)(F)F	1.728

C6H11FO3S (±0.009 eV)

isomer	relative enthalpy (eV)
C[S@@](=O)CC(=O)C[C@@H](O)CF	0.001
C[S@@](=O)CC(=O)C[C@H](O)CF	0.000

C17H25N5OS (±0.015 eV)

isomer	relative enthalpy (eV)
O[C@@H]1[C@@H](CNc2cccnc2)CS[C@H]1/N=C/[C@H]1NC[C@H]2NCC[C@H]12	0.401
O[C@@H]1[C@H](CNc2cccnc2)CS[C@@H]1/N=C\[C@@H]1NC[C@H]2NCC[C@H]12	0.579
O[C@@H]1[C@@H](CNc2cccnc2)CS[C@H]1/N=C/[C@@H]1NC[C@@H]2NCC[C@@H]12	0.416
O[C@@H]1[C@@H](CNc2cccnc2)CS[C@H]1/N=C/[C@@H]1NC[C@H]2NCC[C@@H]12	0.000

C6H14N2OS2 (±0.009 eV)

isomer	relative enthalpy (eV)
N[C@@]1(S)C[C@@H](S)C[C@@H](NO)C1	0.023
N[C@@]1(S)C[C@@H](S)C[C@H](NO)C1	0.040
N[C@@]1(S)C[C@H](S)C[C@@H](NO)C1	0.000
N[C@@]1(S)C[C@H](S)C[C@H](NO)C1	0.028

C8H9N (±0.018 eV)

isomer	relative enthalpy (eV)
N[C@@H]1C=CC2=CC=C[C@H]21	0.589
CC#CN1C=CC=CC1	1.890
N#CCC1C=CCC=C1	0.000
CC#CC1C=CNC=C1	1.492
C=C[C@H]1[C@@H]2[C@@H](CC#N)[C@H]12	2.002
C#CCN1C=CC=CC1	1.979
C#CCC1C=CNC=C1	1.532
C#C[C@H]1C=C[C@@H](N)C=C1	1.751